## Conformers of Brc1csc(CSc2ncco2)c1, calculated (isolated molecules, atoms numbered as in the SMILES, hydrogens last, ±0.1 kcal/mol)

conformer: shape | relative energy (kcal/mol)
1: S4-C5-C6-S7 -84°; C5-C6-S7-C8 -78°; C6-S7-C8-N9 -10° | 0.00
2: S4-C5-C6-S7 -78°; C5-C6-S7-C8 85°; C6-S7-C8-N9 4° | 0.09
3: S4-C5-C6-S7 -92°; C5-C6-S7-C8 179°; C6-S7-C8-N9 -2° | 1.09
4: S4-C5-C6-S7 -75°; C5-C6-S7-C8 -61°; C6-S7-C8-N9 141° | 1.91
5: S4-C5-C6-S7 -81°; C5-C6-S7-C8 71°; C6-S7-C8-N9 -145° | 2.14

19
Brc1csc(CSc2ncco2)c1 conformer 1, 0.00 kcal/mol
Br 1.555 -3.754 0.988
C 0.195 -2.822 0.091
C -0.458 -3.317 -0.998
S -1.633 -2.201 -1.550
C -1.244 -1.067 -0.314
C -1.945 0.245 -0.226
S -1.245 1.532 -1.307
C 0.127 1.956 -0.328
N 0.407 1.615 0.887
C 1.613 2.267 1.145
C 1.979 2.970 0.056
O 1.027 2.777 -0.913
C -0.245 -1.534 0.494
H -0.313 -4.264 -1.486
H -1.918 0.623 0.793
H -2.983 0.166 -0.545
H 2.113 2.176 2.090
H 2.805 3.606 -0.198
H 0.162 -0.974 1.321

19
Brc1csc(CSc2ncco2)c1 conformer 2, 0.09 kcal/mol
Br 3.653 -3.566 1.164
C 2.270 -2.454 0.552
C 2.163 -2.017 -0.733
S 0.773 -1.038 -0.934
C 0.329 -1.212 0.722
C -0.878 -0.565 1.309
S -0.683 1.211 1.661
C -1.092 1.807 0.083
N -1.490 1.146 -0.955
C -1.671 2.130 -1.926
C -1.368 3.332 -1.401
O -0.986 3.141 -0.095
C 1.224 -1.998 1.395
H 2.821 -2.226 -1.559
H -1.755 -0.667 0.674
H -1.088 -1.014 2.278
H -2.003 1.890 -2.919
H -1.361 4.342 -1.761
H 1.142 -2.244 2.443

19
Brc1csc(CSc2ncco2)c1 conformer 3, 1.09 kcal/mol
Br -4.127 2.859 2.378
C -2.668 2.566 1.235
C -2.348 3.392 0.199
S -0.962 2.816 -0.622
C -0.806 1.466 0.430
C 0.269 0.453 0.230
S -0.386 -0.880 -0.824
C 1.058 -1.844 -0.883
N 2.212 -1.606 -0.351
C 2.979 -2.711 -0.720
C 2.227 -3.549 -1.458
O 0.972 -3.002 -1.575
C -1.794 1.457 1.376
H -2.844 4.296 -0.107
H 0.576 0.019 1.179
H 1.146 0.872 -0.256
H 4.007 -2.809 -0.424
H 2.388 -4.492 -1.943
H -1.898 0.697 2.135

19
Brc1csc(CSc2ncco2)c1 conformer 4, 1.91 kcal/mol
Br 2.001 -3.354 0.618
C 0.388 -2.526 0.131
C -0.438 -3.003 -0.841
S -1.805 -1.988 -1.022
C -1.271 -0.924 0.219
C -2.035 0.302 0.581
S -1.865 1.645 -0.644
C -0.148 1.886 -0.539
N 0.658 2.135 -1.518
C 1.892 2.320 -0.903
C 1.754 2.151 0.428
O 0.437 1.882 0.688
C -0.078 -1.334 0.746
H -0.311 -3.882 -1.449
H -3.107 0.117 0.619
H -1.716 0.668 1.553
H 2.778 2.544 -1.467
H 2.419 2.171 1.269
H 0.447 -0.811 1.530